Bond dissociation enthalpy by substituent (calculated, isolated molecules, 298.15 K, machine-learned potential, ±2 kJ/mol)

| substituent | molecule | product | bond dissociation enthalpy (kJ/mol) |
| --- | --- | --- | --- |
| methyl | Cc1csc(C(F)(F)F)n1 | Cc1[c]sc(C(F)(F)F)n1 + [H] | 496.5 |
| ethyl | CCc1csc(C(F)(F)F)n1 | CCc1[c]sc(C(F)(F)F)n1 + [H] | 497.2 |
| aminomethyl | NCc1csc(C(F)(F)F)n1 | NCc1[c]sc(C(F)(F)F)n1 + [H] | 497.6 |
| acetoxy | CC(=O)Oc1csc(C(F)(F)F)n1 | CC(=O)Oc1[c]sc(C(F)(F)F)n1 + [H] | 497.8 |
| mercapto | FC(F)(F)c1nc(S)cs1 | FC(F)(F)c1nc(S)[c]s1 + [H] | 500.7 |
| ethynyl | C#Cc1csc(C(F)(F)F)n1 | C#Cc1[c]sc(C(F)(F)F)n1 + [H] | 501.3 |
| methoxycarbonyl | COC(=O)c1csc(C(F)(F)F)n1 | COC(=O)c1[c]sc(C(F)(F)F)n1 + [H] | 502.2 |
| cyano | N#Cc1csc(C(F)(F)F)n1 | N#Cc1[c]sc(C(F)(F)F)n1 + [H] | 503.5 |
| chloro | FC(F)(F)c1nc(Cl)cs1 | FC(F)(F)c1nc(Cl)[c]s1 + [H] | 504.4 |
| carbamoyl | NC(=O)c1csc(C(F)(F)F)n1 | NC(=O)c1[c]sc(C(F)(F)F)n1 + [H] | 506.2 |
| fluoro | Fc1csc(C(F)(F)F)n1 | Fc1[c]sc(C(F)(F)F)n1 + [H] | 506.6 |
| carboxy | O=C(O)c1csc(C(F)(F)F)n1 | O=C(O)c1[c]sc(C(F)(F)F)n1 + [H] | 507.1 |